Electron affinities of radicals (computed, gas phase, 298.15 K, from a machine-learned potential, ±0.5 kcal/mol)

| radical | anion | electron affinity (kcal/mol) |
| --- | --- | --- |
| N#C[N]C(=O)NCF | N#C[N-]C(=O)NCF | 93.0 |
| N#CNC(=O)[N]CF | N#CNC(=O)[N-]CF | 86.4 |
| C=CC=C(C(=O)[CH]F)N(C)C | C=CC=C(C(=O)[CH-]F)N(C)C | 48.9 |